# Calculated acidities (isolated molecules, 298.15 K, machine-learned potential, ±2 kJ/mol)

## O=C(OCF)C(O)C1CC1

| ion formed | atom | deprotonation enthalpy (kJ/mol) |
| --- | --- | --- |
| O=C(OCF)[C-](O)C1CC1 | C | 1506 |
| O=C(OCF)C([O-])C1CC1 | O | 1513 |

## O=C(OCF)C(O)O

| ion formed | atom | deprotonation enthalpy (kJ/mol) |
| --- | --- | --- |
| O=C(OCF)C([O-])O | O | 1468 |
| O=C(OCF)[C-](O)O | C | 1532 |

## O=C(OCF)C(O)[N+](=O)[O-]

| ion formed | atom | deprotonation enthalpy (kJ/mol) |
| --- | --- | --- |
| O=C(OCF)[C-](O)[N+](=O)[O-] | C | 1385 |

## O=C(OCO)C(O)C(F)(F)F

| ion formed | atom | deprotonation enthalpy (kJ/mol) |
| --- | --- | --- |
| O=C(OCO)C([O-])C(F)(F)F | O | 1417 |
| O=C(OCO)[C-](O)C(F)(F)F | C | 1449 |

## O=C(OCO)C(O)CO

| ion formed | atom | deprotonation enthalpy (kJ/mol) |
| --- | --- | --- |
| O=C(OCO)C([O-])CO | O | 1484 |
| O=C(OCO)C(O)C[O-] | O | 1486 |
| O=C(OCO)[C-](O)CO | C | 1487 |

## O=C(OCO)C(O)Cc1ccccc1

| ion formed | atom | deprotonation enthalpy (kJ/mol) |
| --- | --- | --- |
| O=C(OCO)[C-](O)Cc1ccccc1 | C | 1501 |
| O=C(OCO)C([O-])Cc1ccccc1 | O | 1516 |